Isomers of C9H11NO (computed, isolated molecules, 298.15 K, ±0.2 kcal/mol)

isomer: relative enthalpy (kcal/mol)
C/N=C/COc1ccccc1: 0.0
C/N=C\COc1ccccc1: 3.5